A distorted molecule: calculated positions (Å), relaxed positions (Å), forces (meV/Å, ±9) and work on the way back, half of force times distance (meV); atoms in the order of the SMILES, hydrogens last

## COCC[C@H](C)OC(=O)CCO

28
positions, relaxed positions, forces, work
C -2.094 0.684 2.154 -2.126 0.675 2.162 -1253 86 -525 18
O -1.525 0.735 0.846 -1.519 0.734 0.883 436 742 1015 20
C -1.902 -0.334 0.043 -1.910 -0.368 0.075 -712 -2318 1154 61
C -1.577 -0.071 -1.382 -1.580 -0.075 -1.375 -707 225 -1107 -3
C -0.162 0.382 -1.613 -0.160 0.410 -1.599 232 1164 204 18
C 0.194 0.461 -3.099 0.219 0.448 -3.062 1913 -1385 2335 76
O 0.683 -0.522 -0.870 0.697 -0.510 -0.883 317 189 -389 6
C 1.873 0.016 -0.443 1.863 -0.006 -0.444 -1905 -3742 1000 50
O 2.253 1.069 -0.752 2.282 1.084 -0.743 1390 3277 -901 41
C 2.492 -0.925 0.566 2.507 -0.920 0.560 1162 1034 -132 12
C 2.106 -0.443 1.976 2.140 -0.428 1.961 2553 236 151 44
O 0.778 -0.547 2.233 0.758 -0.531 2.236 -2250 508 -203 26
H -1.755 1.525 2.739 -1.755 1.520 2.734 306 186 -104 0
H -1.898 -0.232 2.688 -1.861 -0.250 2.680 526 -449 10 14
H -3.197 0.743 2.084 -3.213 0.741 2.074 353 117 -113 -2
H -2.983 -0.543 0.164 -2.988 -0.532 0.179 196 331 -183 0
H -1.429 -1.299 0.422 -1.393 -1.268 0.418 -145 1079 -497 15
H -1.761 -0.979 -1.969 -1.753 -0.985 -1.953 18 -32 193 2
H -2.290 0.683 -1.797 -2.254 0.691 -1.758 668 -325 309 17
H -0.016 1.373 -1.143 -0.024 1.391 -1.149 -140 -410 -344 -2
H 1.215 0.810 -3.189 1.233 0.822 -3.183 126 207 -110 2
H -0.443 1.094 -3.590 -0.460 1.106 -3.603 -1630 1499 -1275 31
H 0.166 -0.531 -3.491 0.151 -0.550 -3.495 -220 -661 -533 9
H 2.138 -1.918 0.408 2.162 -1.941 0.425 -157 -703 -126 5
H 3.596 -0.850 0.407 3.587 -0.867 0.434 -817 -209 344 10
H 2.488 0.593 2.084 2.491 0.601 2.080 -220 -278 -23 -1
H 2.646 -1.035 2.753 2.643 -1.046 2.701 -395 242 -683 17
H 0.274 0.054 1.637 0.264 0.050 1.644 354 -610 532 1

Sum of the work: 484 meV. Energy above the relaxed shape: 474 meV